Tautomeric equilibria (computed, gas phase, 298.15 K, from a machine-learned potential, ±0.4 kcal/mol):

tautomer A: tautomer B; ΔH (A to B) (kcal/mol); ΔG (A to B) (kcal/mol)
CN(C)c1cc(=O)[nH]o1: CN(C)c1cc(O)no1; -2.0; -1.8